Calculated conformers (gas phase, atoms numbered as in the SMILES, hydrogens last, from a machine-learned potential, ±0.4 kJ/mol)

C(=N\[C@@]1(NCc2cc[nH]n2)CS1)/[C@H]1CCCSC1:

conformer,shape,relative energy (kJ/mol)
1,C1-N2-C3-N4 120°; N2-C3-N4-C5 -69°; C3-N4-C5-C6 84°; N4-C5-C6-C7 31°; N2-C1-C13-C14 -11°; C1 on C13 equatorial,0.0
2,C1-N2-C3-N4 118°; N2-C3-N4-C5 -68°; C3-N4-C5-C6 86°; N4-C5-C6-C7 25°; N2-C1-C13-C14 115°; C1 on C13 equatorial,5.3
3,C1-N2-C3-N4 118°; N2-C3-N4-C5 -50°; C3-N4-C5-C6 -67°; N4-C5-C6-C7 -58°; N2-C1-C13-C14 -6°; C1 on C13 equatorial,8.8
4,C1-N2-C3-N4 121°; N2-C3-N4-C5 -64°; C3-N4-C5-C6 -179°; N4-C5-C6-C7 53°; N2-C1-C13-C14 -121°; C1 on C13 equatorial,10.4
5,C1-N2-C3-N4 121°; N2-C3-N4-C5 -63°; C3-N4-C5-C6 -180°; N4-C5-C6-C7 57°; N2-C1-C13-C14 -4°; C1 on C13 equatorial,11.2

C(=N\[C@@]1(OCc2ccccc2)CCOO1)/c1nnsn1:

conformer,shape,relative energy (kJ/mol)
1,C1-N2-C3-O4 -27°; N2-C3-O4-C5 -83°; C3-O4-C5-C6 68°; O4-C5-C6-C7 78°; N2-C1-C16-N17 179°,0.0
2,C1-N2-C3-O4 127°; N2-C3-O4-C5 -78°; C3-O4-C5-C6 61°; O4-C5-C6-C7 58°; N2-C1-C16-N17 -3°,2.4
3,C1-N2-C3-O4 124°; N2-C3-O4-C5 -31°; C3-O4-C5-C6 -61°; O4-C5-C6-C7 132°; N2-C1-C16-N17 180°,3.0
4,C1-N2-C3-O4 131°; N2-C3-O4-C5 -57°; C3-O4-C5-C6 -179°; O4-C5-C6-C7 87°; N2-C1-C16-N17 -1°,5.1
5,C1-N2-C3-O4 131°; N2-C3-O4-C5 -56°; C3-O4-C5-C6 -180°; O4-C5-C6-C7 108°; N2-C1-C16-N17 3°,5.1

C(=N/[C@@]12CC[C@@H]1CC[C@@H]1CCCC[C@H]12)/c1cccc2n[nH]cc12:

conformer,shape,relative energy (kJ/mol)
1,C1-N2-C3-C4 -2°; N2-C1-C15-C16 -103°; N2 on C3 axial; C4 on C3 axial; C5 on C6 axial; C10 on C9 equatorial; C13 on C14 equatorial; C8 on C9 equatorial; C3 on C14 equatorial,0.0
2,C1-N2-C3-C4 -45°; N2-C1-C15-C16 88°; N2 on C3 axial; C4 on C3 axial; C5 on C6 axial; C10 on C9 equatorial; C13 on C14 equatorial; C8 on C9 equatorial; C3 on C14 equatorial,11.5
3,C1-N2-C3-C4 -49°; N2-C1-C15-C16 86°; N2 on C3 axial; C4 on C3 axial; C5 on C6 axial; C10 on C9 equatorial; C13 on C14 equatorial; C8 on C9 equatorial; C3 on C14 equatorial,11.7
4,C1-N2-C3-C4 13°; N2-C1-C15-C16 80°,21.9
5,C1-N2-C3-C4 16°; N2-C1-C15-C16 55°,25.2

C(=N/[C@@]12CC[C@H]1CC[C@@H]1CCCC[C@@H]12)/c1cccc2n[nH]cc12:

conformer,shape,relative energy (kJ/mol)
1,C1-N2-C3-C4 73°; N2-C1-C15-C16 0°; N2 on C3 axial; C4 on C3 equatorial; C5 on C6 equatorial; C10 on C9 equatorial; C13 on C14 axial; C8 on C9 axial; C3 on C14 equatorial,0.0
2,C1-N2-C3-C4 77°; N2-C1-C15-C16 -9°; N2 on C3 axial; C4 on C3 equatorial; C5 on C6 equatorial; C10 on C9 equatorial; C13 on C14 axial; C8 on C9 axial; C3 on C14 equatorial,0.0
3,C1-N2-C3-C4 71°; N2-C1-C15-C16 3°; N2 on C3 axial; C4 on C3 equatorial; C5 on C6 equatorial; C10 on C9 equatorial; C13 on C14 axial; C8 on C9 axial; C3 on C14 equatorial,0.2
4,C1-N2-C3-C4 93°; N2-C1-C15-C16 -60°; N2 on C3 axial; C4 on C3 equatorial; C5 on C6 equatorial; C10 on C9 equatorial; C13 on C14 axial; C8 on C9 axial; C3 on C14 equatorial,3.0
5,C1-N2-C3-C4 109°; N2-C1-C15-C16 127°; N2 on C3 axial; C4 on C3 equatorial; C5 on C6 equatorial; C10 on C9 equatorial; C13 on C14 axial; C8 on C9 axial; C3 on C14 equatorial,8.1

C(=N/[C@@]12CC[C@@H]1N2)/c1nn[nH]n1:

conformer,shape,relative energy (kJ/mol)
1,C1-N2-C3-C4 109°; N2-C1-C8-N9 -27°,0.0
2,C1-N2-C3-C4 106°; N2-C1-C8-N9 164°,3.1
3,C1-N2-C3-C4 -80°; N2-C1-C8-N9 14°,4.5
4,C1-N2-C3-C4 -79°; N2-C1-C8-N9 -169°,7.0
5,C1-N2-C3-C4 -71°; N2-C1-C8-N9 2°,14.0

C(=N\[C@@]12CC[C@@H]1N2)/c1nn[nH]n1:

conformer,shape,relative energy (kJ/mol)
1,C1-N2-C3-C4 151°; N2-C1-C8-N9 179°,0.0
2,C1-N2-C3-C4 152°; N2-C1-C8-N9 -2°,1.3
3,C1-N2-C3-C4 10°; N2-C1-C8-N9 180°,2.8
4,C1-N2-C3-C4 10°; N2-C1-C8-N9 0°,4.5